**Reaction thermochemistry (computed, isolated molecules, 298.15 K, ±2 kJ/mol)**

reaction	ΔH (kJ/mol)	ΔG (kJ/mol)
CC + O=CCSCO = CC(=O)CSCO + C	-45.3	-42.7
COC(C)(O)CSCO = CC(=O)CSCO + CO	39.4	-18.6
CC(=O)C(Cl)SCO + Cl = CC(=O)CSCO + ClCl	106.9	105.3
CC(O)(C#N)CSCO = CC(=O)CSCO + C#N	46.6	0.0
CC(=O)OCSCC(C)O = CC(=O)CSCOC(C)=O + [H][H]	63.7	25.4
CC + CC(=O)CSCOC=O = CC(=O)CSCOC(C)=O + C	-49.2	-43.1
CC(=O)CS(=O)COC(C)=O + O = CC(=O)CSCOC(C)=O + OO	199.3	196.5
CC(=O)OCSC(Cl)C(C)=O + Cl = CC(=O)CSCOC(C)=O + ClCl	103.1	101.6
CC(O)CSCS = CC(=O)CSCS + [H][H]	58.2	21.7
CC(C)=O + CSCS = CC(=O)CSCS + C	-14.7	-1.8
CN=C(C)CSCS + O = CC(=O)CSCS + CN	7.3	2.9
CC(=O)CSC(S)Cl + Cl = CC(=O)CSCS + ClCl	103.8	102.6